## Conformers (calculated, gas phase, atoms numbered as in the SMILES, hydrogens last, machine-learned potential, ±0.004 eV)

### O[C@@H](CC1CC1)[C@@H](O)C1CC1

conformer  shape                                                                                                                       energy above the lowest (eV)
1          H12-O1-C2-C3 -170°; O1-C2-C3-C4 -63°; C2-C3-C4-C5 -86°; O1-C2-C7-O8 54°; C2-C7-O8-H22 173°; hydrogen bond O1-H···O8 2.15 Å  0.000
2          H12-O1-C2-C3 44°; O1-C2-C3-C4 -177°; C2-C3-C4-C5 -160°; O1-C2-C7-O8 -61°; C2-C7-O8-H22 53°                                  0.055
3          H12-O1-C2-C3 -170°; O1-C2-C3-C4 63°; C2-C3-C4-C5 -151°; O1-C2-C7-O8 53°; C2-C7-O8-H22 174°; hydrogen bond O1-H···O8 2.13 Å  0.057
4          H12-O1-C2-C3 -95°; O1-C2-C3-C4 65°; C2-C3-C4-C5 93°; O1-C2-C7-O8 -47°; C2-C7-O8-H22 -68°; hydrogen bond O1-H···O8 2.11 Å    0.068
5          H12-O1-C2-C3 -75°; O1-C2-C3-C4 62°; C2-C3-C4-C5 -83°; O1-C2-C7-O8 -53°; C2-C7-O8-H22 152°                                   0.077

### NC(=O)c1cc(Cl)c(Br)c(/C=N/O)c1

conformer  shape                                                                             energy above the lowest (eV)
1          H15-N1-C2-O3 -8°; N1-C2-C4-C5 -163°; C8-C10-C11-N12 171°; C11-N12-O13-H19 -180°   0.000
2          H15-N1-C2-O3 -159°; N1-C2-C4-C5 24°; C8-C10-C11-N12 -165°; C11-N12-O13-H19 -179°  0.031

### Nc1c[nH]c(Cc2ccccc2)n1

conformer  shape                                                  energy above the lowest (eV)
1          H14-N1-C2-C3 37°; N4-C5-C6-C7 -12°; C5-C6-C7-C8 93°    0.000
2          H14-N1-C2-C3 164°; N4-C5-C6-C7 -23°; C5-C6-C7-C8 -78°  0.001

### C#CC(=O)CC(C)C

conformer  shape                               energy above the lowest (eV)
1          C2-C3-C5-C6 172°; C3-C5-C6-C7 -69°  0.000
2          C2-C3-C5-C6 61°; C3-C5-C6-C7 62°    0.007
3          C2-C3-C5-C6 -180°; C3-C5-C6-C7 63°  0.058
4          C2-C3-C5-C6 95°; C3-C5-C6-C7 65°    0.071

### C=Cc1ccc(O[C@@](C)(CC)C(=O)OC)nn1

conformer  shape                                                                                         energy above the lowest (eV)
1          C1-C2-C3-C4 2°; C5-C6-O7-C8 -176°; C6-O7-C8-C9 70°; O7-C8-C10-C11 -64°; O7-C8-C12-O13 152°    0.000
2          C1-C2-C3-C4 3°; C5-C6-O7-C8 -179°; C6-O7-C8-C9 73°; O7-C8-C10-C11 177°; O7-C8-C12-O13 -42°    0.000
3          C1-C2-C3-C4 -1°; C5-C6-O7-C8 175°; C6-O7-C8-C9 171°; O7-C8-C10-C11 -48°; O7-C8-C12-O13 -153°  0.001
4          C1-C2-C3-C4 179°; C5-C6-O7-C8 -177°; C6-O7-C8-C9 71°; O7-C8-C10-C11 180°; O7-C8-C12-O13 150°  0.015
5          C1-C2-C3-C4 179°; C5-C6-O7-C8 -178°; C6-O7-C8-C9 69°; O7-C8-C10-C11 61°; O7-C8-C12-O13 158°   0.024

### CP(C)Nc1ccccc1

conformer  shape                                 energy above the lowest (eV)
1          C1-P2-N4-C5 -149°; P2-N4-C5-C6 -168°  0.000
2          C1-P2-N4-C5 51°; P2-N4-C5-C6 -179°    0.051